Calculated tautomers (gas phase, 298.15 K, ±2 kJ/mol):

{"tautomer_a": "O=Cc1ccc2c(F)c[nH]c2c1", "tautomer_b": "O=CC1C=CC2=C(F)C=NC2=C1", "delta_h_a_to_b_kj_per_mol": 145.1, "delta_g_a_to_b_kj_per_mol": 142.5}
{"tautomer_a": "O=Cc1ccc2c(F)c[nH]c2c1", "tautomer_b": "OC=c1ccc2c(c1)N=CC=2F", "delta_h_a_to_b_kj_per_mol": 116.0, "delta_g_a_to_b_kj_per_mol": 116.4}
{"tautomer_a": "O=[N+]([O-])c1c[nH]c2cc(-c3ccccc3)ccc12", "tautomer_b": "[O-][N+](O)=C1C=Nc2cc(-c3ccccc3)ccc21", "delta_h_a_to_b_kj_per_mol": 67.6, "delta_g_a_to_b_kj_per_mol": 66.9}
{"tautomer_a": "O=[N+]([O-])c1c[nH]c2cc(-c3ccccc3)ccc12", "tautomer_b": "O=[N+]([O-])C1C=Nc2cc(-c3ccccc3)ccc21", "delta_h_a_to_b_kj_per_mol": 63.9, "delta_g_a_to_b_kj_per_mol": 62.7}
{"tautomer_a": "O=[N+]([O-])c1c[nH]c2cc(C(F)(F)F)ccc12", "tautomer_b": "O=[N+]([O-])C1C=Nc2cc(C(F)(F)F)ccc21", "delta_h_a_to_b_kj_per_mol": 68.6, "delta_g_a_to_b_kj_per_mol": 67.5}
{"tautomer_a": "O=[N+]([O-])c1c[nH]c2cc(C(F)(F)F)ccc12", "tautomer_b": "[O-][N+](O)=C1C=Nc2cc(C(F)(F)F)ccc21", "delta_h_a_to_b_kj_per_mol": 70.2, "delta_g_a_to_b_kj_per_mol": 69.7}
{"tautomer_a": "O=[N+]([O-])c1c[nH]c2cc(Cl)ccc12", "tautomer_b": "O=[N+]([O-])C1C=Nc2cc(Cl)ccc21", "delta_h_a_to_b_kj_per_mol": 65.0, "delta_g_a_to_b_kj_per_mol": 63.7}
{"tautomer_a": "O=[N+]([O-])c1c[nH]c2cc(Cl)ccc12", "tautomer_b": "[O-][N+](O)=C1C=Nc2cc(Cl)ccc21", "delta_h_a_to_b_kj_per_mol": 67.4, "delta_g_a_to_b_kj_per_mol": 66.6}
{"tautomer_a": "O=[N+]([O-])c1c[nH]c2cc(O)ccc12", "tautomer_b": "O=[N+]([O-])C1C=Nc2cc(O)ccc21", "delta_h_a_to_b_kj_per_mol": 62.0, "delta_g_a_to_b_kj_per_mol": 60.9}
{"tautomer_a": "O=[N+]([O-])c1c[nH]c2cc(O)ccc12", "tautomer_b": "O=[N+]([O-])C1=CN=C2C=C(O)C=CC12", "delta_h_a_to_b_kj_per_mol": 156.8, "delta_g_a_to_b_kj_per_mol": 156.2}
{"tautomer_a": "O=[N+]([O-])c1c[nH]c2cc(O)ccc12", "tautomer_b": "O=C1C=Cc2c([N+](=O)[O-])c[nH]c2C1", "delta_h_a_to_b_kj_per_mol": 53.8, "delta_g_a_to_b_kj_per_mol": 51.1}
{"tautomer_a": "O=[N+]([O-])c1c[nH]c2cc(O)ccc12", "tautomer_b": "O=C1C=CC2=C(C1)N=CC2=[N+]([O-])O", "delta_h_a_to_b_kj_per_mol": 142.5, "delta_g_a_to_b_kj_per_mol": 138.8}
{"tautomer_a": "O=[N+]([O-])c1ccc2c(S)c[nH]c2c1", "tautomer_b": "O=[N+]([O-])c1ccc2c(c1)=NCC=2S", "delta_h_a_to_b_kj_per_mol": 114.8, "delta_g_a_to_b_kj_per_mol": 113.1}
{"tautomer_a": "O=[N+]([O-])c1ccc2c(S)c[nH]c2c1", "tautomer_b": "O=[N+]([O-])c1ccc2c(c1)NCC2=S", "delta_h_a_to_b_kj_per_mol": 47.1, "delta_g_a_to_b_kj_per_mol": 48.5}
{"tautomer_a": "OCc1c[nH]c2cc(O)ccc12", "tautomer_b": "OCC1=CN=C2C=C(O)C=CC12", "delta_h_a_to_b_kj_per_mol": 152.3, "delta_g_a_to_b_kj_per_mol": 152.4}
{"tautomer_a": "OCc1c[nH]c2cc(O)ccc12", "tautomer_b": "OCC1=CN=C2CC(O)=CC=C12", "delta_h_a_to_b_kj_per_mol": 125.5, "delta_g_a_to_b_kj_per_mol": 124.1}
{"tautomer_a": "OCc1c[nH]c2cc(O)ccc12", "tautomer_b": "O=C1C=c2[nH]cc(CO)c2=CC1", "delta_h_a_to_b_kj_per_mol": 86.0, "delta_g_a_to_b_kj_per_mol": 82.8}
{"tautomer_a": "OCc1c[nH]c2cc(O)ccc12", "tautomer_b": "O=C1C=CC2C(CO)=CN=C2C1", "delta_h_a_to_b_kj_per_mol": 128.9, "delta_g_a_to_b_kj_per_mol": 128.3}
{"tautomer_a": "OCc1c[nH]c2cc(S)ccc12", "tautomer_b": "OCC1=CN=C2CC(=S)C=CC12", "delta_h_a_to_b_kj_per_mol": 162.8, "delta_g_a_to_b_kj_per_mol": 166.5}
{"tautomer_a": "OCc1c[nH]c2cc(S)ccc12", "tautomer_b": "OCc1c[nH]c2c1C=CC(=S)C2", "delta_h_a_to_b_kj_per_mol": 80.0, "delta_g_a_to_b_kj_per_mol": 81.9}
{"tautomer_a": "OCc1c[nH]c2cc(S)ccc12", "tautomer_b": "OCc1c[nH]c2c1=CCC(=S)C=2", "delta_h_a_to_b_kj_per_mol": 113.7, "delta_g_a_to_b_kj_per_mol": 115.0}
{"tautomer_a": "OCc1c[nH]c2cc(S)ccc12", "tautomer_b": "OCC1=CN=C2CC(=S)CC=C12", "delta_h_a_to_b_kj_per_mol": 156.7, "delta_g_a_to_b_kj_per_mol": 158.6}
{"tautomer_a": "OCc1ccc2c(O)c[nH]c2c1", "tautomer_b": "OCc1ccc2c(c1)=NCC=2O", "delta_h_a_to_b_kj_per_mol": 82.8, "delta_g_a_to_b_kj_per_mol": 88.0}
{"tautomer_a": "OCc1ccc2c(O)c[nH]c2c1", "tautomer_b": "O=C1CNc2cc(CO)ccc21", "delta_h_a_to_b_kj_per_mol": -14.8, "delta_g_a_to_b_kj_per_mol": -10.0}
{"tautomer_a": "OCc1ccc2c(S)c[nH]c2c1", "tautomer_b": "OCc1ccc2c(c1)NCC2=S", "delta_h_a_to_b_kj_per_mol": 35.9, "delta_g_a_to_b_kj_per_mol": 37.5}
{"tautomer_a": "OCc1ccc2c(S)c[nH]c2c1", "tautomer_b": "OCc1ccc2c(c1)=NCC=2S", "delta_h_a_to_b_kj_per_mol": 99.8, "delta_g_a_to_b_kj_per_mol": 98.6}
{"tautomer_a": "Oc1c[nH]c2cc(C(F)(F)F)ccc12", "tautomer_b": "O=C1CNc2cc(C(F)(F)F)ccc21", "delta_h_a_to_b_kj_per_mol": -6.5, "delta_g_a_to_b_kj_per_mol": -2.2}
{"tautomer_a": "Oc1c[nH]c2cc(C(F)(F)F)ccc12", "tautomer_b": "OC1=c2ccc(C(F)(F)F)cc2=NC1", "delta_h_a_to_b_kj_per_mol": 92.1, "delta_g_a_to_b_kj_per_mol": 96.1}
{"tautomer_a": "Oc1c[nH]c2cc(Cc3ccccc3)ccc12", "tautomer_b": "OC1=c2ccc(=Cc3ccccc3)cc2NC1", "delta_h_a_to_b_kj_per_mol": 97.3, "delta_g_a_to_b_kj_per_mol": 102.0}
{"tautomer_a": "Oc1c[nH]c2cc(Cc3ccccc3)ccc12", "tautomer_b": "O=C1CNc2cc(Cc3ccccc3)ccc21", "delta_h_a_to_b_kj_per_mol": -16.1, "delta_g_a_to_b_kj_per_mol": -11.4}
{"tautomer_a": "Oc1c[nH]c2cc(Cc3ccccc3)ccc12", "tautomer_b": "OC1=c2ccc(Cc3ccccc3)cc2=NC1", "delta_h_a_to_b_kj_per_mol": 82.8, "delta_g_a_to_b_kj_per_mol": 87.5}